Bond dissociation enthalpies (computed, gas phase, 298.15 K, from a machine-learned potential, ±0.5 kcal/mol)

C=Cc1cccc(C(F)(F)F)c1

bond: radicals formed | bond dissociation enthalpy (kcal/mol)
- C-C: [CH]=C + FC(F)(F)c1c[c]ccc1 | 116.4
- C-C: C=Cc1c[c]ccc1 + F[C](F)F | 110.4
- C-F: C=Cc1cccc([C](F)F)c1 + [F] | 119.2
- C-H: [CH]=Cc1cccc(C(F)(F)F)c1 + [H] | 111.0
- C-H: C=[C]c1cccc(C(F)(F)F)c1 + [H] | 103.4
- C-H: C=Cc1[c]ccc(C(F)(F)F)c1 + [H] | 112.6
- C-H: C=Cc1c[c]cc(C(F)(F)F)c1 + [H] | 113.3
- C-H: C=Cc1cc[c]c(C(F)(F)F)c1 + [H] | 114.5
- C-H: C=Cc1[c]c(C(F)(F)F)ccc1 + [H] | 113.6

C=Cc1cccc(C=O)c1

- C-C: [CH]=C + O=Cc1c[c]ccc1 | 116.0
- C-C: C=Cc1c[c]ccc1 + [CH]=O | 99.0
- C-H: [CH]=Cc1cccc(C=O)c1 + [H] | 110.9
- C-H: C=[C]c1cccc(C=O)c1 + [H] | 103.4
- C-H: C=Cc1[c]ccc(C=O)c1 + [H] | 112.3
- C-H: C=Cc1c[c]cc(C=O)c1 + [H] | 112.9
- C-H: C=Cc1cc[c]c(C=O)c1 + [H] | 113.8
- C-H: C=Cc1cccc([C]=O)c1 + [H] | 91.0
- C-H: C=Cc1[c]c(C=O)ccc1 + [H] | 112.9